Calculated electron affinities of radicals (gas phase, 298.15 K, from a machine-learned potential, ±0.5 kcal/mol)

radical: anion, electron affinity (kcal/mol)
CC1CCCC1C[NH]: CC1CCCC1C[NH-], 19.2
CC(CC[NH])C(F)(F)F: CC(CC[NH-])C(F)(F)F, 26.2
CS(=O)C1=C[C]1C=O: CS(=O)C1=C[C-]1C=O, 38.6
CN(C)CNC(=O)[CH]S: CN(C)CNC(=O)[CH-]S, 42.6
[NH]c1cncc(O)c1: [NH-]c1cncc(O)c1, 45.2
[O]C1CC=CCC1: [O-]C1CC=CCC1, 45.3
COC(=O)[CH]N(C)N=O: COC(=O)[CH-]N(C)N=O, 48.2
[O]Cc1nccc(F)n1: [O-]Cc1nccc(F)n1, 52.0
CC(=S)O[CH]C=O: CC(=S)O[CH-]C=O, 53.4
CC[N]C(N)=O: CC[N-]C(N)=O, 55.1
[CH2]S(=O)C1=CC1C=O: [CH2-]S(=O)C1=CC1C=O, 55.8
Nc1cncc([O])c1: Nc1cncc([O-])c1, 56.2
CCNC([NH])=O: CCNC([NH-])=O, 58.2
CN(C)CNC(=O)C[S]: CN(C)CNC(=O)C[S-], 62.5
N#CCCC(O)C[O]: N#CCCC(O)C[O-], 65.3
N#CCCC([O])CO: N#CCCC([O-])CO, 68.2
CN(C)C[N]C(=O)CS: CN(C)C[N-]C(=O)CS, 72.0